Acidities of CCOc1cnnc(C(=O)Nc2c[nH]nc2C#N)n1 (computed, isolated molecules, 298.15 K, ±3 kJ/mol)

ion formed                           atom  deprotonation enthalpy (kJ/mol)
CCOc1cnnc(C(=O)Nc2c[n-]nc2C#N)n1     N     1383
CCOc1cnnc(C(=O)[N-]c2c[nH]nc2C#N)n1  N     1407